## Bonds broken and formed (calculated, isolated molecules, 298.15 K, bond dissociation enthalpies in kcal/mol, ±0.5 kcal/mol)

COc1ccc(C(O)C=CC=O)cc1 + hydrogen, [H][H] → COc1ccc(CO)cc1 + acrolein, C=CC=O
Broken: C-C in COc1ccc(C(O)C=CC=O)cc1 88.2, H-H in hydrogen, [H][H] 104.1
Formed: C-H in COc1ccc(CO)cc1 83.8, C-H in acrolein, C=CC=O 111.9
ΔH = 192.3 - 195.7 = -3.4 kcal/mol

Cc1ccc(C(C)C)cc1 + hydrogen bromide, Br → Cc1ccc(C(C)(C)Br)cc1 + hydrogen, [H][H]
Broken: C-H in Cc1ccc(C(C)C)cc1 86.7, Br-H in hydrogen bromide, Br 87.2
Formed: C-Br in Cc1ccc(C(C)(C)Br)cc1 58.9, H-H in hydrogen, [H][H] 104.1
ΔH = 173.9 - 163.0 = 10.9 kcal/mol

CCCc1cccc(F)c1 + bromine, BrBr → hydrogen bromide, Br + CCC(Br)c1cccc(F)c1
Broken: H-C in CCCc1cccc(F)c1 88.3, Br-Br in bromine, BrBr 46.0
Formed: H-Br in hydrogen bromide, Br 87.2, C-Br in CCC(Br)c1cccc(F)c1 59.3
ΔH = 134.3 - 146.5 = -12.2 kcal/mol

CC(C)C1CCC(C#N)CC1 + water, O → N#CC1CCC(O)CC1 + propane, CCC
Broken: C-C in CC(C)C1CCC(C#N)CC1 85.8, O-H in water, O 118.6
Formed: C-O in N#CC1CCC(O)CC1 96.1, C-H in propane, CCC 98.4
ΔH = 204.4 - 194.5 = 9.9 kcal/mol